Proton affinities, calculated (isolated molecules, 298.15 K, machine-learned potential, ±1.9 kJ/mol)

C=CC1(CO)CC1

ion formed: atom; proton affinity (kJ/mol)
- C=CC1(C[OH2+])CC1: O; 812

C=CC1(NO)CC1Br

- C=CC1([NH2+]O)CC1Br: N; 881
- C=CC1(N[OH2+])CC1Br: O; 786